Acidities (calculated, isolated molecules, 298.15 K, machine-learned potential, ±2 kJ/mol)

**C=C(C)CC(=O)N(C)C**

ion formed	atom	deprotonation enthalpy (kJ/mol)
C=C(C)[CH-]C(=O)N(C)C	C	1517

**CC=C=COC(C)=O**

ion formed	atom	deprotonation enthalpy (kJ/mol)
[CH2-]C(=O)OC=C=CC	C	1520